Calculated geometry (gas phase, Å, at the energy minimum)

**O=C(O)c1cnnc2ccc3c(c12)CCNC3, C12H11N3O2**

28
C12H11N3O2
H -1.3836 1.4511 3.0189
H -0.0679 2.1827 2.1102
N 2.2828 -2.4302 -2.0707
N 1.9031 -1.3186 -2.6285
C -0.6138 0.2047 1.4378
O -0.8444 -2.7319 1.2726
N -1.9124 2.2976 1.1883
O 1.2752 -3.0510 1.9313
H 1.1479 0.8612 -3.6494
H -0.3075 2.5673 -2.5595
C 0.9323 -1.9586 -0.1244
C -0.2083 0.3140 -0.0124
C 0.7475 0.7271 -2.6554
C 0.3349 -2.5843 1.0888
H -2.1203 2.8592 -0.8025
C -0.9665 1.5676 2.0198
C 1.8013 -2.7456 -0.8473
C -1.3266 2.5774 -0.1093
C -0.5156 1.4559 -0.7205
H -1.4653 -0.4690 1.5429
H 2.1295 -3.7012 -0.4647
C 1.0762 -0.4654 -1.9638
H 0.2032 -0.2365 2.0153
H -2.7479 1.7380 1.0678
H -0.6758 3.4526 -0.0144
C 0.5630 -0.7040 -0.6625
H 0.8030 -3.5111 2.6380
C -0.0439 1.6508 -2.0463

Rotational constants (GHz): 0.692, 0.455, 0.289

**C=C/C(CNC(C)=O)=N\C, C7H12N2O**

22
C7H12N2O
H 2.4183 2.4461 -1.1942
O -1.2619 -1.8758 2.3733
C -0.5993 0.2492 -2.3587
C -1.6277 -0.5374 -2.6933
H -0.1544 0.8790 -3.1161
H 1.9944 1.3400 -2.5006
N 0.0353 -0.3755 1.3085
H 0.8962 2.6564 -2.0589
H -2.0091 -0.5456 -3.7036
C -0.6409 -0.5532 0.0556
H -1.7017 -0.3114 0.1574
H 0.8939 -1.7445 3.9935
C 1.5954 1.9172 -1.6650
N 0.9642 1.0610 -0.6710
C 0.4545 -0.8085 3.6566
H 0.7967 0.2836 1.3131
H -0.2273 -0.4643 4.4307
H -0.5959 -1.6003 -0.2539
H -2.1124 -1.1884 -1.9798
H 1.2407 -0.0707 3.5128
C -0.3385 -1.0758 2.4016
C -0.0204 0.3189 -1.0080

Rotational constants (GHz): 2.213, 0.706, 0.541